Computed reaction enthalpies from bond strengths (gas phase, 298.15 K, bond dissociation enthalpies in kcal/mol, ±0.4 kcal/mol):

CC(N)C(=O)O + S → NC(CS)C(=O)O + [H][H]: ΔH 11.9 kcal/mol
  broken: C-H in CC(N)C(=O)O 102.4, S-H in S 90.9
  formed: C-S in NC(CS)C(=O)O 77.3, H-H in [H][H] 104.1